A distorted molecule, calculated positions (Å) and forces (eV/Å, ±0.009). Atoms in the order of the SMILES, hydrogens last

CC#CC/C([SiH3])=N\C

Energy above the relaxed shape: 6.13 eV

C1: at (-1.83, -1.35, 2.45); force (-13.85, -2.77, 4.65)
C2: at (-1.00, -1.20, 1.56); force (12.61, 1.34, -15.37)
C3: at (-0.27, -1.18, 0.48); force (-1.78, -0.54, 5.34)
C4: at (0.89, -0.99, -0.40); force (-6.17, 4.57, -1.93)
C5: at (0.82, 0.77, -0.65); force (1.37, -0.49, -2.97)
Si6: at (2.28, 1.75, 0.30); force (-6.12, 0.97, -0.37)
N7: at (0.20, 1.29, -1.73); force (4.80, 0.55, 6.38)
C8: at (-0.71, 0.54, -2.35); force (6.08, 5.20, -11.20)
H9: at (-2.45, -2.36, 2.42); force (1.31, 1.36, -0.07)
H10: at (-1.52, -1.30, 3.37); force (1.79, 0.49, 5.25)
H11: at (-2.74, -0.65, 2.36); force (1.24, -0.49, 0.29)
H12: at (0.62, -1.24, -1.44); force (0.63, -0.68, 0.32)
H13: at (1.84, -1.09, -0.11); force (3.33, -1.19, 1.41)
H14: at (1.28, 2.23, 1.39); force (1.50, -0.24, -0.22)
H15: at (3.27, 0.88, 0.57); force (2.32, -1.90, 0.93)
H16: at (2.62, 2.84, -0.52); force (0.62, 0.95, -0.62)
H17: at (-0.17, 0.00, -3.39); force (-1.62, 1.34, 2.76)
H18: at (-1.37, 1.26, -2.74); force (-1.29, 0.76, -1.36)
H19: at (-1.22, -0.04, -1.93); force (-6.76, -9.22, 6.76)

Bond to hydrogen, length, relaxed length, force on H away from its neighbour:
C1–H9 1.19 1.08 -1.84
C1–H10 0.97 1.09 5.56
C1–H11 1.15 1.09 -1.30
C4–H12 1.10 1.09 -0.30
C4–H13 1.00 1.09 3.70
Si6–H14 1.56 1.48 -1.19
Si6–H15 1.35 1.48 3.12
Si6–H16 1.41 1.47 1.25
C8–H17 1.29 1.09 -3.46
C8–H18 1.05 1.09 1.83
C8–H19 0.88 1.09 13.23